# Reaction thermochemistry (computed, isolated molecules, 298.15 K, from a machine-learned potential, ±0.8 kcal/mol)

reaction,type,heat of reaction (kcal/mol),Gibbs energy of reaction (kcal/mol)
C=CC(C#N)CC(C=C)C(C)CO = C=CC(C#N)CC(C=C)C(=C)C + O (water),reverse of the addition of water to the C=C bond,4.9,-6.6
C=CC(C#N)CC(CC)C(=C)C = C=CC(C#N)CC(C=C)C(=C)C + [H][H] (hydrogen),reverse of the hydrogenation of the C=C bond,29.0,20.4
C=CC(CC(C#N)C(C)Cl)C(=C)C = C=CC(C#N)CC(C=C)C(=C)C + Cl (hydrogen chloride),reverse of the addition of hydrogen chloride to the C=C bond,16.7,5.7
C=CC(CC(C#N)CCBr)C(=C)C = C=CC(C#N)CC(C=C)C(=C)C + Br (hydrogen bromide),reverse of the addition of hydrogen bromide to the C=C bond,17.9,6.7
N (ammonia) + O=C(CS)Nc1cccc(C(=O)O)c1 = NC(=O)c1cccc(NC(=O)CS)c1 + O (water),reverse of the hydrolysis of the C(=O)-N bond,-0.4,-0.6
Cc1cccc(NC(=O)CS)c1 + NC=O (formamide) = NC(=O)c1cccc(NC(=O)CS)c1 + C (methane),reverse of the exchange of groups with methane,-8.7,-5.5
NC(=O)c1cccc(NC(=O)CS)c1Cl + Cl (hydrogen chloride) = NC(=O)c1cccc(NC(=O)CS)c1 + ClCl (chlorine),reverse of the chlorination of the aromatic ring,25.5,24.8
NC(=O)c1cccc(N)c1 + O=C(O)CS = NC(=O)c1cccc(NC(=O)CS)c1 + O (water),reverse of the hydrolysis of the C(=O)-N bond,-4.9,-2.7